Computed reaction enthalpies from bond strengths (gas phase, 298.15 K, bond dissociation enthalpies in kcal/mol, machine-learned potential, ±0.5 kcal/mol):

COCOC(=O)NCF + O (water) → O=C(NCF)OCO + CO (methanol): ΔH 1.1 kcal/mol
  broken: C-O in COCOC(=O)NCF 88.7, O-H in O (water) 118.6
  formed: C-O in O=C(NCF)OCO 101.5, O-H in CO (methanol) 104.7

CCc1cc(CN)cc(SC)c1 + Cl (hydrogen chloride) → CCc1cc(CN)cc(SCCl)c1 + [H][H] (hydrogen): ΔH 17.4 kcal/mol
  broken: C-H in CCc1cc(CN)cc(SC)c1 93.9, Cl-H in Cl (hydrogen chloride) 103.0
  formed: C-Cl in CCc1cc(CN)cc(SCCl)c1 75.4, H-H in [H][H] (hydrogen) 104.1